Electron affinities of radicals (calculated, isolated molecules, 298.15 K, from a machine-learned potential, ±0.6 kcal/mol)

| radical | anion | electron affinity (kcal/mol) |
| --- | --- | --- |
| CN(C)C1[CH]C(=O)N(Cc2ccccc2)CC1 | CN(C)C1[CH-]C(=O)N(Cc2ccccc2)CC1 | 40.3 |
| CN(C)C1[CH]C(=O)N(F)CC1 | CN(C)C1[CH-]C(=O)N(F)CC1 | 47.7 |